**Enthalpies of isomers (calculated, isolated molecules, 298.15 K)**

C8H13F2NO (±0.2 kcal/mol):

isomer	ΔH relative to the lowest isomer listed (kcal/mol)
O/N=C\[C@H]1CCCC[C@@H]1C(F)F	0.5
O/N=C/[C@H]1CCCC[C@@H]1C(F)F	0.0
O/N=C\[C@H]1CCCC[C@H]1C(F)F	2.3
O/N=C/[C@H]1CCCC[C@H]1C(F)F	2.8

C8H13NO3 (±0.2 kcal/mol):

isomer	ΔH relative to the lowest isomer listed (kcal/mol)
CC(=O)O[C@H]1NC(=O)[C@H]1C(C)C	0.7
CC(=O)O[C@H]1NC(=O)[C@@H]1C(C)C	0.0

C10H18N2S2 (±0.6 kcal/mol):

isomer	ΔH relative to the lowest isomer listed (kcal/mol)
C1CCC(N[C@]23NCS[C@H]2CCS3)C1	0.0
C1CC[C@H]2SC[C@H]3NCN[C@H]3[C@@H]2SC1	5.1
C1CS[C@H]2CCS[C@H]3NCN[C@H]3[C@@H]2C1	6.0
C1CC[C@H]2SN[C@@H]3CNCC[C@@]32SC1	8.2

C12H16N2O (±0.2 kcal/mol):

isomer	ΔH relative to the lowest isomer listed (kcal/mol)
CN(C)CC(=O)/C=C/c1ccc(N)cc1	0.0
CN(C)CC(=O)/C=C\c1ccc(N)cc1	5.0

C2H4BNO2 (±0.3 kcal/mol):

isomer	ΔH relative to the lowest isomer listed (kcal/mol)
N#CCB(O)O	0.0
[C-]#[N+]CB(O)O	24.9
OB(O)[C@H]1C=N1	46.1

C11H12O3S (±0.7 kcal/mol):

isomer	ΔH relative to the lowest isomer listed (kcal/mol)
C[S@](=O)[C@@H]1C(=O)OC[C@H]1c1ccccc1	15.0
C[S@](=O)C(=O)/C=C\[C@H](O)c1ccccc1	40.9
Cc1ccc(CC(=S)OCC(=O)O)cc1	0.2
CC(=O)CCC(=O)C(=O)Cc1cccs1	14.2
CSc1cccc(C(=O)OCC(C)=O)c1	0.0

C8H15OP (±0.2 kcal/mol):

isomer	ΔH relative to the lowest isomer listed (kcal/mol)
CP(C)[C@H]1CCC=C[C@@H]1O	0.0
CP(C)[C@H]1CCC=C[C@H]1O	0.9

C12H18FNO3S3 (±0.3 kcal/mol):

isomer	ΔH relative to the lowest isomer listed (kcal/mol)
N[C@H]1O[C@H](OC(=O)[C@]2(F)CCSC2)C[C@@H]2SCSC[C@H]12	1.9
N[C@H]1O[C@H](OC(=O)[C@]2(F)CCSC2)C[C@@H]2SCSC[C@@H]12	0.9
N[C@H]1O[C@H](OC(=O)[C@]2(F)CCSC2)C[C@H]2SCSC[C@@H]12	4.0
N[C@H]1O[C@H](OC(=O)[C@]2(F)CCSC2)C[C@H]2SCSC[C@H]12	0.0